## Enthalpies of homolysis, computed (gas phase, 298.15 K, machine-learned potential, ±0.6 kcal/mol)

### Cc1ccc(CC(Cl)Oc2ccccc2)cc1

bond	radicals formed	enthalpy of homolysis (kcal/mol)
C-O	Cc1ccc(C[CH]Cl)cc1 + [O]c1ccccc1	68.0
C-C	[CH2]c1ccc(C)cc1 + Cl[CH]Oc1ccccc1	77.9
C-Cl	Cc1ccc(C[CH]Oc2ccccc2)cc1 + [Cl]	84.2
C-H	[CH2]c1ccc(CC(Cl)Oc2ccccc2)cc1 + [H]	89.4
C-H	Cc1ccc([CH]C(Cl)Oc2ccccc2)cc1 + [H]	90.9
C-H	Cc1ccc(C[C](Cl)Oc2ccccc2)cc1 + [H]	96.6
C-O	Cc1ccc(CC([O])Cl)cc1 + [c]1ccccc1	101.0
C-C	[CH3] + ClC(Cc1cc[c]cc1)Oc1ccccc1	103.4
C-C	Cc1cc[c]cc1 + [CH2]C(Cl)Oc1ccccc1	104.3
C-H	Cc1c[c]c(CC(Cl)Oc2ccccc2)cc1 + [H]	112.4
C-H	Cc1[c]cc(CC(Cl)Oc2ccccc2)cc1 + [H]	112.5
C-H	Cc1ccc(CC(Cl)Oc2c[c]ccc2)cc1 + [H]	112.8
C-H	Cc1ccc(CC(Cl)Oc2[c]cccc2)cc1 + [H]	112.9
C-H	Cc1ccc(CC(Cl)Oc2cc[c]cc2)cc1 + [H]	113.6

### Cc1ccc(CC(Cl)c2ccc(Cl)cc2)cc1

bond	radicals formed	enthalpy of homolysis (kcal/mol)
C-C	[CH2]c1ccc(C)cc1 + Cl[CH]c1ccc(Cl)cc1	65.9
C-Cl	Cc1ccc(C[CH]c2ccc(Cl)cc2)cc1 + [Cl]	74.0
C-H	Cc1ccc(C[C](Cl)c2ccc(Cl)cc2)cc1 + [H]	87.5
C-H	[CH2]c1ccc(CC(Cl)c2ccc(Cl)cc2)cc1 + [H]	89.5
C-H	Cc1ccc([CH]C(Cl)c2ccc(Cl)cc2)cc1 + [H]	91.0
C-Cl	Cc1ccc(CC(Cl)c2cc[c]cc2)cc1 + [Cl]	97.2
C-C	Cc1ccc(C[CH]Cl)cc1 + Clc1cc[c]cc1	102.3
C-C	[CH3] + Clc1ccc(C(Cl)Cc2cc[c]cc2)cc1	103.6
C-C	Cc1cc[c]cc1 + [CH2]C(Cl)c1ccc(Cl)cc1	104.6
C-H	Cc1c[c]c(CC(Cl)c2ccc(Cl)cc2)cc1 + [H]	112.4
C-H	Cc1[c]cc(CC(Cl)c2ccc(Cl)cc2)cc1 + [H]	112.5
C-H	Cc1ccc(CC(Cl)c2[c]cc(Cl)cc2)cc1 + [H]	113.4
C-H	Cc1ccc(CC(Cl)c2c[c]c(Cl)cc2)cc1 + [H]	114.5

### ClC(CC1CO1)C1CC1

bond	radicals formed	enthalpy of homolysis (kcal/mol)
C-Cl	[Cl] + [CH](CC1CO1)C1CC1	84.3
C-C	Cl[CH]C1CC1 + [CH2]C1CO1	84.7
C-H	Cl[C](CC1CO1)C1CC1 + [H]	95.3
C-C	[CH2]C(Cl)C1CC1 + [CH]1CO1	96.7
C-H	ClC([CH]C1CO1)C1CC1 + [H]	98.6
C-C	Cl[CH]CC1CO1 + [CH]1CC1	98.6
C-H	ClC(C[C]1CO1)C1CC1 + [H]	103.3
C-H	ClC(CC1[CH]O1)C1CC1 + [H]	103.7
C-H	ClC(CC1CO1)[C]1CC1 + [H]	106.2
C-H	ClC(CC1CO1)C1[CH]C1 + [H]	109.1

### ClC(Cc1ccccc1)c1cccs1

bond	radicals formed	enthalpy of homolysis (kcal/mol)
C-C	Cl[CH]c1cccs1 + [CH2]c1ccccc1	63.8
C-Cl	[Cl] + [CH](Cc1ccccc1)c1cccs1	70.1
C-H	Cl[C](Cc1ccccc1)c1cccs1 + [H]	84.0
C-H	ClC([CH]c1ccccc1)c1cccs1 + [H]	89.6
C-C	[CH2]C(Cl)c1cccs1 + [c]1ccccc1	104.0
C-C	Cl[CH]Cc1ccccc1 + [c]1cccs1	106.1
C-H	ClC(Cc1[c]cccc1)c1cccs1 + [H]	112.5
C-H	ClC(Cc1c[c]ccc1)c1cccs1 + [H]	112.6
C-H	ClC(Cc1cc[c]cc1)c1cccs1 + [H]	112.9
C-H	ClC(Cc1ccccc1)c1c[c]cs1 + [H]	115.6
C-H	ClC(Cc1ccccc1)c1[c]ccs1 + [H]	115.9
C-H	ClC(Cc1ccccc1)c1cc[c]s1 + [H]	117.6